**Calculated conformers (isolated molecules, atoms numbered as in the SMILES, hydrogens last, ±0.4 kJ/mol)**

CN[C@@H]1CCN[C@@H]2N[C@@H]2C1:

{"conformer": "1", "shape": "C1-N2-C3-C4 -64°", "delta_e_kj_per_mol": 0.0}
{"conformer": "2", "shape": "C1-N2-C3-C4 -159°", "delta_e_kj_per_mol": 0.4}
{"conformer": "3", "shape": "C1-N2-C3-C4 -72°", "delta_e_kj_per_mol": 0.6}
{"conformer": "4", "shape": "C1-N2-C3-C4 71°", "delta_e_kj_per_mol": 3.5}
{"conformer": "5", "shape": "C1-N2-C3-C4 70°", "delta_e_kj_per_mol": 6.0}

CN[C@@H]1CCN[C@@H]2N[C@H]2C1:

{"conformer": "1", "shape": "C1-N2-C3-C4 -170°", "delta_e_kj_per_mol": 0.0}
{"conformer": "2", "shape": "C1-N2-C3-C4 -81°", "delta_e_kj_per_mol": 6.2}
{"conformer": "3", "shape": "C1-N2-C3-C4 62°", "delta_e_kj_per_mol": 6.7}
{"conformer": "4", "shape": "C1-N2-C3-C4 -174°", "delta_e_kj_per_mol": 7.5}
{"conformer": "5", "shape": "C1-N2-C3-C4 53°", "delta_e_kj_per_mol": 10.9}

FC(F)(F)c1cccc(CCC2CC2)c1:

{"conformer": "1", "shape": "F1-C2-C5-C6 -30°; C8-C9-C10-C11 -78°; C9-C10-C11-C12 -62°; C10-C11-C12-C13 -152°", "delta_e_kj_per_mol": 0.0}
{"conformer": "2", "shape": "F1-C2-C5-C6 97°; C8-C9-C10-C11 81°; C9-C10-C11-C12 65°; C10-C11-C12-C13 -157°", "delta_e_kj_per_mol": 0.3}
{"conformer": "3", "shape": "F1-C2-C5-C6 92°; C8-C9-C10-C11 101°; C9-C10-C11-C12 -63°; C10-C11-C12-C13 -152°", "delta_e_kj_per_mol": 0.3}
{"conformer": "4", "shape": "F1-C2-C5-C6 91°; C8-C9-C10-C11 88°; C9-C10-C11-C12 -179°; C10-C11-C12-C13 -84°", "delta_e_kj_per_mol": 1.1}
{"conformer": "5", "shape": "F1-C2-C5-C6 92°; C8-C9-C10-C11 90°; C9-C10-C11-C12 180°; C10-C11-C12-C13 153°", "delta_e_kj_per_mol": 1.1}

O=Cc1ccc(Cc2ccccc2)cn1:

{"conformer": "1", "shape": "O1-C2-C3-C4 1°; C5-C6-C7-C8 53°; C6-C7-C8-C9 -118°", "delta_e_kj_per_mol": 0.0}
{"conformer": "2", "shape": "O1-C2-C3-C4 0°; C5-C6-C7-C8 180°; C6-C7-C8-C9 89°", "delta_e_kj_per_mol": 2.4}
{"conformer": "3", "shape": "O1-C2-C3-C4 1°; C5-C6-C7-C8 92°; C6-C7-C8-C9 -5°", "delta_e_kj_per_mol": 3.0}
{"conformer": "4", "shape": "O1-C2-C3-C4 -180°; C5-C6-C7-C8 61°; C6-C7-C8-C9 66°", "delta_e_kj_per_mol": 18.4}

C=CC[C@@H]1COC(=O)[C@@H]1CN:

{"conformer": "1", "shape": "C1-C2-C3-C4 116°; C2-C3-C4-C5 -63°; C7-C9-C10-N11 -55°; C9-C10-N11-H23 74°", "delta_e_kj_per_mol": 0.0}
{"conformer": "2", "shape": "C1-C2-C3-C4 116°; C2-C3-C4-C5 -70°; C7-C9-C10-N11 -47°; C9-C10-N11-H23 -172°", "delta_e_kj_per_mol": 1.6}
{"conformer": "3", "shape": "C1-C2-C3-C4 -7°; C2-C3-C4-C5 -71°; C7-C9-C10-N11 72°; C9-C10-N11-H23 -65°", "delta_e_kj_per_mol": 1.9}
{"conformer": "4", "shape": "C1-C2-C3-C4 -115°; C2-C3-C4-C5 -62°; C7-C9-C10-N11 -55°; C9-C10-N11-H23 -170°", "delta_e_kj_per_mol": 2.1}
{"conformer": "5", "shape": "C1-C2-C3-C4 -8°; C2-C3-C4-C5 -70°; C7-C9-C10-N11 -179°; C9-C10-N11-H23 177°", "delta_e_kj_per_mol": 4.5}

C=CC[C@@H]1COC(=O)[C@H]1CN:

{"conformer": "1", "shape": "C1-C2-C3-C4 118°; C2-C3-C4-C5 -63°; C7-C9-C10-N11 56°; C9-C10-N11-H23 166°", "delta_e_kj_per_mol": 0.0}
{"conformer": "2", "shape": "C1-C2-C3-C4 -114°; C2-C3-C4-C5 -61°; C7-C9-C10-N11 56°; C9-C10-N11-H23 167°", "delta_e_kj_per_mol": 2.9}
{"conformer": "3", "shape": "C1-C2-C3-C4 -9°; C2-C3-C4-C5 -69°; C7-C9-C10-N11 55°; C9-C10-N11-H23 -77°", "delta_e_kj_per_mol": 3.4}
{"conformer": "4", "shape": "C1-C2-C3-C4 114°; C2-C3-C4-C5 64°; C7-C9-C10-N11 56°; C9-C10-N11-H23 167°", "delta_e_kj_per_mol": 3.7}
{"conformer": "5", "shape": "C1-C2-C3-C4 117°; C2-C3-C4-C5 -63°; C7-C9-C10-N11 -67°; C9-C10-N11-H23 53°", "delta_e_kj_per_mol": 5.0}